## Calculated electron affinities of radicals (gas phase, 298.15 K, from a machine-learned potential, ±0.5 kcal/mol)

radical	anion	electron affinity (kcal/mol)
N#Cc1ccc(C([O])=O)cn1	N#Cc1ccc(C(=O)[O-])cn1	99.8
N#Cc1ccc(C([NH])=O)nc1	N#Cc1ccc(C([NH-])=O)nc1	79.0